Reaction thermochemistry, calculated (isolated molecules, 298.15 K, machine-learned potential, ±2 kJ/mol):

reaction	type	reaction enthalpy (kJ/mol)
CCC(=O)NCN + chlorine, ClCl = CC(Cl)C(=O)NCN + hydrogen chloride, Cl	chlorination of a saturated carbon	-126.6
CC(=O)CP + hydroxylamine, NO = CC(CP)=NO + water, O	oxime formation	-46.6
CC(=O)CP + hydrogen, [H][H] = CC(O)CP	hydrogenation of the C=O bond	-55.9
CN(C)c1csc(S)n1 + chlorine, ClCl = CN(CCl)c1csc(S)n1 + hydrogen chloride, Cl	chlorination of a saturated carbon	-139.3
CN(C)c1csc(S)n1 + chlorine, ClCl = CN(C)c1nc(S)sc1Cl + hydrogen chloride, Cl	chlorination of the aromatic ring	-90.3
C=CC(CC=O)C(=O)O + chlorine, ClCl = C=CC(Cl)(CC=O)C(=O)O + hydrogen chloride, Cl	chlorination of a saturated carbon	-104.6
C=CC(CC=O)C(=O)O = C=CCCC=O + carbon dioxide, O=C=O	loss of carbon dioxide	-25.8